Conformers, calculated (isolated molecules, atoms numbered as in the SMILES, hydrogens last, machine-learned potential, ±0.4 kJ/mol):

**CC(=O)OC(=O)CCC(N)=O**

| conformer | shape | energy above the lowest (kJ/mol) |
| --- | --- | --- |
| 1 | C1-C2-O4-C5 41°; C2-O4-C5-O6 20°; O4-C5-C7-C8 150°; C5-C7-C8-C9 -62°; C7-C8-C9-N10 -177° | 0.00 |
| 2 | C1-C2-O4-C5 34°; C2-O4-C5-O6 22°; O4-C5-C7-C8 33°; C5-C7-C8-C9 56°; C7-C8-C9-N10 174° | 1.98 |
| 3 | C1-C2-O4-C5 -167°; C2-O4-C5-O6 -149°; O4-C5-C7-C8 153°; C5-C7-C8-C9 -64°; C7-C8-C9-N10 165° | 4.28 |
| 4 | C1-C2-O4-C5 -154°; C2-O4-C5-O6 30°; O4-C5-C7-C8 180°; C5-C7-C8-C9 -78°; C7-C8-C9-N10 92°; hydrogen bond N10-H···O6 2.21 Å | 4.65 |

**O=C(O)C1=C[C@@H]1F**

| conformer | shape | energy above the lowest (kJ/mol) |
| --- | --- | --- |
| 1 | O1-C2-O3-H8 1°; O1-C2-C4-C5 -9° | 0.00 |
| 2 | O1-C2-O3-H8 0°; O1-C2-C4-C5 180° | 0.85 |
| 3 | O1-C2-O3-H8 179°; O1-C2-C4-C5 -34° | 12.07 |
| 4 | O1-C2-O3-H8 -178°; O1-C2-C4-C5 -174° | 17.81 |

**C#C[C@@H]1C[C@@H](SC)C[C@@H]1C(C)(C)C**

| conformer | shape | energy above the lowest (kJ/mol) |
| --- | --- | --- |
| 1 | C4-C5-S6-C7 -170°; C8-C9-C10-C11 -45° | 0.00 |
| 2 | C4-C5-S6-C7 -61°; C8-C9-C10-C11 -47° | 1.73 |
| 3 | C4-C5-S6-C7 -61°; C8-C9-C10-C11 -48° | 1.77 |
| 4 | C4-C5-S6-C7 66°; C8-C9-C10-C11 -48° | 3.17 |
| 5 | C4-C5-S6-C7 -69°; C8-C9-C10-C11 45° | 13.98 |

**C#C[C@@H]1C[C@@H](SC)C[C@H]1C(C)(C)C**

| conformer | shape | energy above the lowest (kJ/mol) |
| --- | --- | --- |
| 1 | C4-C5-S6-C7 -69°; C8-C9-C10-C11 -57° | 0.00 |
| 2 | C4-C5-S6-C7 -73°; C8-C9-C10-C11 -62° | 0.56 |
| 3 | C4-C5-S6-C7 -177°; C8-C9-C10-C11 62° | 0.97 |
| 4 | C4-C5-S6-C7 -179°; C8-C9-C10-C11 59° | 2.23 |
| 5 | C4-C5-S6-C7 58°; C8-C9-C10-C11 65° | 3.61 |

**C#C[C@@H]1C[C@H](SC)C[C@H]1C(C)(C)C**

| conformer | shape | energy above the lowest (kJ/mol) |
| --- | --- | --- |
| 1 | C4-C5-S6-C7 66°; C8-C9-C10-C11 55° | 0.00 |
| 2 | C4-C5-S6-C7 179°; C8-C9-C10-C11 -66° | 0.77 |
| 3 | C4-C5-S6-C7 -56°; C8-C9-C10-C11 55° | 2.83 |
| 4 | C4-C5-S6-C7 60°; C8-C9-C10-C11 -60° | 4.58 |
| 5 | C4-C5-S6-C7 174°; C8-C9-C10-C11 -61° | 4.67 |

**CS[C@@H]1C[N@]1Oc1ccccc1**

| conformer | shape | energy above the lowest (kJ/mol) |
| --- | --- | --- |
| 1 | C1-S2-C3-C4 159°; C4-N5-O6-C7 -162°; N5-O6-C7-C8 -9° | 0.00 |
| 2 | C1-S2-C3-C4 -110°; C4-N5-O6-C7 -171°; N5-O6-C7-C8 3° | 14.65 |
| 3 | C1-S2-C3-C4 -102°; C4-N5-O6-C7 -172°; N5-O6-C7-C8 -175° | 14.81 |